Reaction enthalpies from bond strengths (computed, gas phase, 298.15 K, bond dissociation enthalpies in kJ/mol, machine-learned potential, ±2 kJ/mol)

FC1CCCC(Cl)C1 + bromine, BrBr -> FC1CCCC(Cl)(Br)C1 + hydrogen bromide, Br: ΔH -39.3 kJ/mol
  broken: C-H in FC1CCCC(Cl)C1 405.3, Br-Br in bromine, BrBr 192.5
  formed: C-Br in FC1CCCC(Cl)(Br)C1 272.4, H-Br in hydrogen bromide, Br 364.7

CCC(=O)OCC(C)=O + hydrogen chloride, Cl -> CCC(=O)OCCl + acetaldehyde, CC=O: ΔH 58.5 kJ/mol
  broken: C-C in CCC(=O)OCC(C)=O 342.0, Cl-H in hydrogen chloride, Cl 431.1
  formed: C-Cl in CCC(=O)OCCl 341.7, C-H in acetaldehyde, CC=O 372.9

Cn1nnnc1CCl + ammonia, N -> NCCl + Cn1cnnn1: ΔH 30.1 kJ/mol
  broken: C-C in Cn1nnnc1CCl 459.6, N-H in ammonia, N 448.6
  formed: C-N in NCCl 372.5, C-H in Cn1cnnn1 505.6